Conformers, computed (gas phase, atoms numbered as in the SMILES, hydrogens last, machine-learned potential, ±0.4 kJ/mol):

CP(C)[C@@H](O)CC(=O)CO:

| conformer | shape | relative energy (kJ/mol) |
| --- | --- | --- |
| 1 | C1-P2-C4-O5 61°; P2-C4-O5-H18 81°; P2-C4-C6-C7 -61°; C4-C6-C7-O8 -51°; C6-C7-C9-O10 177°; hydrogen bond O5-H···O8 1.99 Å; hydrogen bond O10-H···O8 2.05 Å | 0.00 |
| 2 | C1-P2-C4-O5 65°; P2-C4-O5-H18 -174°; P2-C4-C6-C7 -179°; C4-C6-C7-O8 3°; C6-C7-C9-O10 180°; hydrogen bond O5-H···O8 2.13 Å; hydrogen bond O10-H···O8 2.03 Å | 0.24 |
| 3 | C1-P2-C4-O5 -175°; P2-C4-O5-H18 -168°; P2-C4-C6-C7 177°; C4-C6-C7-O8 9°; C6-C7-C9-O10 -177°; hydrogen bond O5-H···O8 2.12 Å; hydrogen bond O10-H···O8 2.03 Å | 6.62 |
| 4 | C1-P2-C4-O5 -46°; P2-C4-O5-H18 -65°; P2-C4-C6-C7 67°; C4-C6-C7-O8 51°; C6-C7-C9-O10 -177°; hydrogen bond O10-H···O8 2.04 Å | 7.90 |

CS(=O)(=O)c1cc(Br)cc(C(=O)O)n1:

| conformer | shape | relative energy (kJ/mol) |
| --- | --- | --- |
| 1 | C1-S2-C5-C6 122°; C9-C10-C11-O12 -3°; C10-C11-O13-H20 -1°; hydrogen bond O13-H···N14 2.03 Å | 0.00 |
| 2 | C1-S2-C5-C6 138°; C9-C10-C11-O12 3°; C10-C11-O13-H20 -180° | 7.02 |
| 3 | C1-S2-C5-C6 -179°; C9-C10-C11-O12 -180°; C10-C11-O13-H20 180° | 13.02 |

CS(=O)(=O)C(O)(O)CC(N)=O:

| conformer | shape | relative energy (kJ/mol) |
| --- | --- | --- |
| 1 | C1-S2-C5-O6 -142°; S2-C5-O6-H15 37°; S2-C5-O7-H16 88°; S2-C5-C8-C9 -66°; C5-C8-C9-N10 145°; hydrogen bond O6-H···O4 2.07 Å; hydrogen bond O7-H···O11 1.84 Å | 0.00 |
| 2 | C1-S2-C5-O6 -36°; S2-C5-O6-H15 163°; S2-C5-O7-H16 52°; S2-C5-C8-C9 -178°; C5-C8-C9-N10 -135°; hydrogen bond O6-H···O11 1.82 Å; hydrogen bond O7-H···O4 2.25 Å | 3.84 |
| 3 | C1-S2-C5-O6 -75°; S2-C5-O6-H15 -40°; S2-C5-O7-H16 156°; S2-C5-C8-C9 -176°; C5-C8-C9-N10 -135°; hydrogen bond O6-H···O3 2.17 Å; hydrogen bond O7-H···O11 1.80 Å | 8.60 |

COc1ccc([C@@H]2N[C@@H]2P(C)C)cc1:

| conformer | shape | relative energy (kJ/mol) |
| --- | --- | --- |
| 1 | C1-O2-C3-C4 -179°; C5-C6-C7-N8 179°; N8-C9-P10-C11 100° | 0.00 |
| 2 | C1-O2-C3-C4 -179°; C5-C6-C7-N8 142°; N8-C9-P10-C11 -23° | 1.82 |
| 3 | C1-O2-C3-C4 -180°; C5-C6-C7-N8 165°; N8-C9-P10-C11 99° | 2.96 |
| 4 | C1-O2-C3-C4 179°; C5-C6-C7-N8 -21°; N8-C9-P10-C11 -161° | 4.03 |
| 5 | C1-O2-C3-C4 0°; C5-C6-C7-N8 135°; N8-C9-P10-C11 85° | 7.33 |

CN(C)c1cnc(C(F)F)cc1F:

| conformer | shape | relative energy (kJ/mol) |
| --- | --- | --- |
| 1 | C1-N2-C4-C5 7°; N6-C7-C8-F9 -134° | 0.00 |
| 2 | C1-N2-C4-C5 125°; N6-C7-C8-F9 -134° | 0.03 |

C[C@@H]1[C@@H]([C@@H](N)O)CCCN1C:

| conformer | shape | relative energy (kJ/mol) |
| --- | --- | --- |
| 1 | C2-C3-C4-N5 -71°; C3-C4-N5-H18 69°; C3-C4-O6-H20 -29°; C1 on C2 axial; C4 on C3 axial; C11 on N10 equatorial; hydrogen bond O6-H···N10 1.92 Å | 0.00 |
| 2 | C2-C3-C4-N5 66°; C3-C4-N5-H18 -159°; C3-C4-O6-H20 -92°; C1 on C2 axial; C4 on C3 axial; C11 on N10 equatorial; hydrogen bond N5-H···N10 2.14 Å | 8.67 |
| 3 | C2-C3-C4-N5 174°; C3-C4-N5-H18 55°; C3-C4-O6-H20 -61°; C1 on C2 axial; C4 on C3 axial; C11 on N10 equatorial | 11.70 |
| 4 | C2-C3-C4-N5 58°; C3-C4-N5-H18 59°; C3-C4-O6-H20 -61°; C1 on C2 equatorial; C4 on C3 equatorial; C11 on N10 axial | 16.82 |
| 5 | C2-C3-C4-N5 62°; C3-C4-N5-H18 -172°; C3-C4-O6-H20 -75°; C1 on C2 equatorial; C4 on C3 equatorial; C11 on N10 axial | 19.57 |